## Calculated conformers (gas phase, atoms numbered as in the SMILES, hydrogens last, machine-learned potential, ±0.1 kcal/mol)

### OC[C@H]1CCC[C@H]2CNC[C@@H]12

conformer	shape	ΔE (kcal/mol)
1	H12-O1-C2-C3 79°; O1-C2-C3-C4 174°; C2 on C3 axial; C8 on C7 axial; C10 on C11 equatorial; hydrogen bond O1-H···N9 1.96 Å	0.00
2	H12-O1-C2-C3 -63°; O1-C2-C3-C4 -180°; C2 on C3 equatorial; C8 on C7 equatorial; C10 on C11 axial	0.07
3	H12-O1-C2-C3 180°; O1-C2-C3-C4 177°; C2 on C3 equatorial; C8 on C7 equatorial; C10 on C11 axial	0.19
4	H12-O1-C2-C3 -177°; O1-C2-C3-C4 63°; C2 on C3 equatorial; C8 on C7 equatorial; C10 on C11 axial	0.28
5	H12-O1-C2-C3 -67°; O1-C2-C3-C4 65°; C2 on C3 equatorial; C8 on C7 equatorial; C10 on C11 axial	0.51

### OC[C@H]1CCC[C@@H]2CNC[C@H]12

conformer	shape	ΔE (kcal/mol)
1	H12-O1-C2-C3 66°; O1-C2-C3-C4 62°; C2 on C3 equatorial; C8 on C7 axial; C10 on C11 equatorial	0.00
2	H12-O1-C2-C3 179°; O1-C2-C3-C4 -63°; C2 on C3 equatorial; C8 on C7 axial; C10 on C11 equatorial	0.01
3	H12-O1-C2-C3 -58°; O1-C2-C3-C4 169°; C2 on C3 equatorial; C8 on C7 axial; C10 on C11 equatorial	0.68
4	H12-O1-C2-C3 -179°; O1-C2-C3-C4 178°; C2 on C3 equatorial; C8 on C7 axial; C10 on C11 equatorial	1.64
5	H12-O1-C2-C3 -179°; O1-C2-C3-C4 66°	2.12

### CS(=O)(=O)c1ccc2nc(S)[nH]c2c1

conformer	shape	ΔE (kcal/mol)
1	C1-S2-C5-C6 -82°; N9-C10-S11-H20 1°	0.00
2	C1-S2-C5-C6 80°; N9-C10-S11-H20 176°	1.51

### CC(=O)OCC(=O)CC(=O)O

conformer	shape	ΔE (kcal/mol)
1	C1-C2-O4-C5 180°; C2-O4-C5-C6 76°; O4-C5-C6-O7 -176°; C5-C6-C8-C9 46°; C6-C8-C9-O10 -137°	0.00
2	C1-C2-O4-C5 178°; C2-O4-C5-C6 -63°; O4-C5-C6-O7 -32°; C5-C6-C8-C9 53°; C6-C8-C9-O10 -6°	0.21
3	C1-C2-O4-C5 179°; C2-O4-C5-C6 73°; O4-C5-C6-O7 -167°; C5-C6-C8-C9 51°; C6-C8-C9-O10 32°	0.40
4	C1-C2-O4-C5 176°; C2-O4-C5-C6 -70°; O4-C5-C6-O7 -11°; C5-C6-C8-C9 154°; C6-C8-C9-O10 -156°; hydrogen bond O11-H···O7 1.78 Å	0.73
5	C1-C2-O4-C5 -178°; C2-O4-C5-C6 167°; O4-C5-C6-O7 162°; C5-C6-C8-C9 -56°; C6-C8-C9-O10 -16°	1.18

### C[Si](C)(C)CC(=C=O)C1CC1

conformer	shape	ΔE (kcal/mol)
1	C1-Si2-C5-C6 67°; Si2-C5-C6-C7 -95°; C5-C6-C9-C10 77°	0.00
2	C1-Si2-C5-C6 -177°; Si2-C5-C6-C7 -55°; C5-C6-C9-C10 -148°	0.47
3	C1-Si2-C5-C6 -59°; Si2-C5-C6-C7 -75°; C5-C6-C9-C10 -27°	1.92

### C1C[C@H]2[C@H](/N=N/[C@@H]3C[C@H]4C[C@H]4N3)C[C@H]2N1

conformer	shape	ΔE (kcal/mol)
1	C3-C4-N5-N6 131°; N5-N6-C7-C8 -123°	0.00
2	C3-C4-N5-N6 126°; N5-N6-C7-C8 121°	0.17
3	C3-C4-N5-N6 126°; N5-N6-C7-C8 -110°	0.75
4	C3-C4-N5-N6 13°; N5-N6-C7-C8 -126°	0.84
5	C3-C4-N5-N6 9°; N5-N6-C7-C8 -107°	1.82